**Computed proton affinities (isolated molecules, 298.15 K, from a machine-learned potential, ±3 kJ/mol)**

O=C1OCC(c2ccco2)C1c1ccco1:

ion formed: atom | proton affinity (kJ/mol)
- [OH+]=C1OCC(c2ccco2)C1c1ccco1: O | 863
- O=C1[OH+]CC(c2ccco2)C1c1ccco1: O | 783

O=C1OCC(c2ccco2)C1c1ccncc1:

- O=C1OCC(c2ccco2)C1c1cc[nH+]cc1: N | 948
- [OH+]=C1OCC(c2ccco2)C1c1ccncc1: O | 840

O=C1OCC(c2cccs2)C1[N+](=O)[O-]:

- O=[N+]([O-])C1C(=[OH+])OCC1c1cccs1: O | 812
- O=C1[OH+]CC(c2cccs2)C1[N+](=O)[O-]: O | 719